# Acidities (calculated, isolated molecules, 298.15 K, ±0.02 eV)

## CC(=O)OC(CC#N)CN(C)C

{"ion_formed": "[CH2-]C(=O)OC(CC#N)CN(C)C", "atom": "C", "deprotonation_enthalpy_ev": 15.711}

## CC(=O)NCNC(=O)OCO

{"ion_formed": "CC(=O)NC[N-]C(=O)OCO", "atom": "N", "deprotonation_enthalpy_ev": 14.988}
{"ion_formed": "CC(=O)[N-]CNC(=O)OCO", "atom": "N", "deprotonation_enthalpy_ev": 15.080}
{"ion_formed": "[CH2-]C(=O)NCNC(=O)OCO", "atom": "C", "deprotonation_enthalpy_ev": 15.818}

## c1ccc(-c2nc(C3CC3)c[nH]2)cc1

{"ion_formed": "c1ccc(-c2nc(C3CC3)c[n-]2)cc1", "atom": "N", "deprotonation_enthalpy_ev": 14.800}

## CC[Si](CCl)(c1cnnnc1S)C(O)CO

{"ion_formed": "CC[Si](CCl)(c1cnnnc1[S-])C(O)CO", "atom": "S", "deprotonation_enthalpy_ev": 13.357}
{"ion_formed": "CC[Si](CCl)(c1cnnnc1S)C([O-])CO", "atom": "O", "deprotonation_enthalpy_ev": 14.783}

## ONc1ccsn1

{"ion_formed": "O[N-]c1ccsn1", "atom": "N", "deprotonation_enthalpy_ev": 15.164}
{"ion_formed": "[O-]Nc1ccsn1", "atom": "O", "deprotonation_enthalpy_ev": 15.563}

## N#Cc1ccc(CC(=O)SCOC(F)(F)F)cc1

{"ion_formed": "N#Cc1ccc([CH-]C(=O)SCOC(F)(F)F)cc1", "atom": "C", "deprotonation_enthalpy_ev": 14.004}